## Bond lengths and angles, calculated (gas phase, atoms numbered as in the SMILES, hydrogens last)

### CC(C)(C)c1ccncc1C(=O)O

bond	length (Å)
C1-C2	1.532
C2-C3	1.535
C2-C4	1.534
C2-C5	1.530
C5:C6	1.396
C6:C7	1.388
C7:N8	1.332
N8:C9	1.331
C9:C10	1.398
C10-C11	1.490
C11=O12	1.204
C11-O13	1.349
C10:C5	1.408
C1-H14	1.089
C1-H15	1.090
C1-H16	1.090
C3-H17	1.091
C3-H18	1.091
C3-H19	1.085
C4-H20	1.086
C4-H21	1.091
C4-H22	1.090
C6-H23	1.078
C7-H24	1.083
C9-H25	1.082
O13-H26	0.966

angle	value (degrees)
C1-C2-C3	107.6
C1-C2-C4	106.8
C1-C2-C5	111.1
C3-C2-C4	110.6
C3-C2-C5	109.8
C4-C2-C5	110.9
C2-C5-C6	120.3
C2-C5-C10	125.0
C6-C5-C10	114.7
C5-C6-C7	121.3
C6-C7-N8	123.9
C7-N8-C9	115.6
N8-C9-C10	124.9
C9-C10-C11	114.6

### Cc1ccc(C[P@H]c2ccc([N+](=O)[O-])cc2)cc1

bond	length (Å)
C1-C2	1.503
C2:C3	1.395
C3:C4	1.390
C4:C5	1.395
C5-C6	1.497
C6-P7	1.868
P7-C8	1.825
C8:C9	1.398
C9:C10	1.388
C10:C11	1.386
C11-N12	1.469
N12=O13	1.222
N12-O14	1.222
C11:C15	1.386
C15:C16	1.388
C5:C17	1.394
C17:C18	1.390
C18:C2	1.394
C16:C8	1.398
C1-H19	1.089
C1-H20	1.088
C1-H21	1.091
C3-H22	1.083
C4-H23	1.083
C6-H24	1.091
C6-H25	1.092
P7-H26	1.413
C9-H27	1.081
C10-H28	1.079
C15-H29	1.078
C16-H30	1.082
C17-H31	1.083
C18-H32	1.083

angle	value (degrees)
C1-C2-C3	121.1
C1-C2-C18	120.9
C3-C2-C18	118.0
C2-C3-C4	121.1
C3-C4-C5	120.9
C4-C5-C6	120.9
C4-C5-C17	118.2
C6-C5-C17	120.8
C5-C6-P7	114.8
C6-P7-C8	99.6
P7-C8-C9	122.9
P7-C8-C16	118.1
C9-C8-C16	119.0
C8-C9-C10	120.8

### CC(C)(C)[C@H]1CCC[C@H](C(=O)O)N1

bond	length (Å)
C1-C2	1.529
C2-C3	1.530
C2-C4	1.529
C2-C5	1.543
C5-C6	1.528
C6-C7	1.526
C7-C8	1.521
C8-C9	1.523
C9-C10	1.533
C10=O11	1.199
C10-O12	1.340
C9-N13	1.465
N13-C5	1.474
C1-H14	1.090
C1-H15	1.091
C1-H16	1.091
C3-H17	1.089
C3-H18	1.090
C3-H19	1.092
C4-H20	1.090
C4-H21	1.091
C4-H22	1.089
C5-H23	1.098
C6-H24	1.094
C6-H25	1.089
C7-H26	1.093
C7-H27	1.090
C8-H28	1.093
C8-H29	1.088
C9-H30	1.094
O12-H31	0.977
N13-H32	1.012

angle	value (degrees)
C1-C2-C3	109.1
C1-C2-C4	108.9
C1-C2-C5	112.1
C3-C2-C4	108.3
C3-C2-C5	109.2
C4-C2-C5	109.3
C2-C5-C6	115.6
C2-C5-N13	110.1
C6-C5-N13	111.7
C5-C6-C7	110.1
C6-C7-C8	110.7
C7-C8-C9	111.0
C8-C9-C10	112.2
C8-C9-N13	115.1